# Electron affinities of radicals (computed, gas phase, 298.15 K, ±0.02 eV)

| radical | anion | electron affinity (eV) |
| --- | --- | --- |
| [C]#CCOC(=O)c1cccc(C)c1 | [C-]#CCOC(=O)c1cccc(C)c1 | 3.358 |